Proton affinities (calculated, isolated molecules, 298.15 K, ±0.02 eV)

CC(C)C1CC(c2ccccc2)C(=O)O1

{"ion_formed": "CC(C)C1CC(c2ccccc2)C(=[OH+])O1", "atom": "O", "proton_affinity_ev": 9.066}
{"ion_formed": "CC(C)C1CC(c2ccccc2)C(=O)[OH+]1", "atom": "O", "proton_affinity_ev": 8.221}

CC(C)C1CC(c2ccccc2)OC1=O

{"ion_formed": "CC(C)C1CC(c2ccccc2)OC1=[OH+]", "atom": "O", "proton_affinity_ev": 9.027}
{"ion_formed": "CC(C)C1CC(c2ccccc2)[OH+]C1=O", "atom": "O", "proton_affinity_ev": 8.285}

CC1CC(C#N)C(=O)O1

{"ion_formed": "CC1CC(C#N)C(=[OH+])O1", "atom": "O", "proton_affinity_ev": 8.278}
{"ion_formed": "CC1CC(C#[NH+])C(=O)O1", "atom": "N", "proton_affinity_ev": 8.104}
{"ion_formed": "CC1CC(C#N)C(=O)[OH+]1", "atom": "O", "proton_affinity_ev": 7.447}

CC1CC(C#N)OC1=O

{"ion_formed": "CC1CC(C#N)OC1=[OH+]", "atom": "O", "proton_affinity_ev": 8.288}
{"ion_formed": "CC1CC(C#[NH+])OC1=O", "atom": "N", "proton_affinity_ev": 7.856}

CC1CC(C(=O)O)C(=O)O1

{"ion_formed": "CC1CC(C(=O)O)C(=[OH+])O1", "atom": "O", "proton_affinity_ev": 8.852}
{"ion_formed": "CC1CC(C(=O)O)C(=O)[OH+]1", "atom": "O", "proton_affinity_ev": 7.810}

CC1CC(C(=O)O)OC1=O

{"ion_formed": "CC1CC(C(=O)O)OC1=[OH+]", "atom": "O", "proton_affinity_ev": 8.704}
{"ion_formed": "CC1CC(C(O)=[OH+])OC1=O", "atom": "O", "proton_affinity_ev": 8.292}
{"ion_formed": "CC1CC(C(=O)O)[OH+]C1=O", "atom": "O", "proton_affinity_ev": 8.102}
{"ion_formed": "CC1CC(C(=O)[OH2+])OC1=O", "atom": "O", "proton_affinity_ev": 7.440}

CC1CC(C(C)(C)C)C(=O)O1

{"ion_formed": "CC1CC(C(C)(C)C)C(=[OH+])O1", "atom": "O", "proton_affinity_ev": 8.964}
{"ion_formed": "CC1CC(C(C)(C)C)C(=O)[OH+]1", "atom": "O", "proton_affinity_ev": 8.187}

CC1CC(C(C)(C)C)OC1=O

{"ion_formed": "CC1CC(C(C)(C)C)OC1=[OH+]", "atom": "O", "proton_affinity_ev": 8.963}
{"ion_formed": "CC1CC(C(C)(C)C)[OH+]C1=O", "atom": "O", "proton_affinity_ev": 8.176}